## Conformers (calculated, gas phase, atoms numbered as in the SMILES, hydrogens last, ±0.1 kcal/mol)

### CCCC(OC)(OC)c1ccc(C(F)(F)F)cc1

conformer  shape                                                                                       relative energy (kcal/mol)
1          C1-C2-C3-C4 -178°; C2-C3-C4-O5 177°; C3-C4-O5-C6 -179°; C3-C4-O7-C8 56°; C3-C4-C9-C10 -69°  0.00
2          C1-C2-C3-C4 -176°; C2-C3-C4-O5 -176°; C3-C4-O5-C6 -55°; C3-C4-O7-C8 172°; C3-C4-C9-C10 89°  1.41
3          C1-C2-C3-C4 -73°; C2-C3-C4-O5 66°; C3-C4-O5-C6 60°; C3-C4-O7-C8 -179°; C3-C4-C9-C10 109°    1.55
4          C1-C2-C3-C4 -94°; C2-C3-C4-O5 172°; C3-C4-O5-C6 55°; C3-C4-O7-C8 -171°; C3-C4-C9-C10 84°    3.09
5          C1-C2-C3-C4 176°; C2-C3-C4-O5 -92°; C3-C4-O5-C6 56°; C3-C4-O7-C8 -178°; C3-C4-C9-C10 101°   3.65

### CCCC(OC)(OC)c1ccc(OC)cc1

conformer  shape                                                                                        relative energy (kcal/mol)
1          C1-C2-C3-C4 -177°; C2-C3-C4-O5 56°; C3-C4-O5-C6 57°; C3-C4-O7-C8 -179°; C3-C4-C9-C10 111°    0.00
2          C1-C2-C3-C4 -92°; C2-C3-C4-O5 -177°; C3-C4-O5-C6 179°; C3-C4-O7-C8 -55°; C3-C4-C9-C10 -107°  1.17
3          C1-C2-C3-C4 92°; C2-C3-C4-O5 177°; C3-C4-O5-C6 -178°; C3-C4-O7-C8 55°; C3-C4-C9-C10 108°     1.35
4          C1-C2-C3-C4 177°; C2-C3-C4-O5 -63°; C3-C4-O5-C6 -172°; C3-C4-O7-C8 55°; C3-C4-C9-C10 -89°    1.38
5          C1-C2-C3-C4 72°; C2-C3-C4-O5 -69°; C3-C4-O5-C6 -172°; C3-C4-O7-C8 56°; C3-C4-C9-C10 88°      2.58

### CCCC(OC)OC

conformer  shape                                                                      relative energy (kcal/mol)
1          C1-C2-C3-C4 -178°; C2-C3-C4-O5 -179°; C3-C4-O5-C6 -171°; C3-C4-O7-C8 -60°  0.00
2          C1-C2-C3-C4 178°; C2-C3-C4-O5 -166°; C3-C4-O5-C6 -60°; C3-C4-O7-C8 -171°   0.17
3          C1-C2-C3-C4 -62°; C2-C3-C4-O5 -64°; C3-C4-O5-C6 171°; C3-C4-O7-C8 59°      0.78
4          C1-C2-C3-C4 -179°; C2-C3-C4-O5 176°; C3-C4-O5-C6 -88°; C3-C4-O7-C8 173°    1.47
5          C1-C2-C3-C4 -69°; C2-C3-C4-O5 -155°; C3-C4-O5-C6 -59°; C3-C4-O7-C8 -171°   1.48

### COC(=O)C(C)(OC)OC

conformer  shape                                                                 relative energy (kcal/mol)
1          C1-O2-C3-O4 0°; O2-C3-C5-C6 75°; C3-C5-O7-C8 64°; C3-C5-O9-C10 176°   0.00
2          C1-O2-C3-O4 0°; O2-C3-C5-C6 -69°; C3-C5-O7-C8 58°; C3-C5-O9-C10 176°  0.49
3          C1-O2-C3-O4 0°; O2-C3-C5-C6 133°; C3-C5-O7-C8 57°; C3-C5-O9-C10 178°  0.51
4          C1-O2-C3-O4 1°; O2-C3-C5-C6 -54°; C3-C5-O7-C8 72°; C3-C5-O9-C10 60°   1.37
5          C1-O2-C3-O4 0°; O2-C3-C5-C6 -57°; C3-C5-O7-C8 28°; C3-C5-O9-C10 -74°  2.88

### COC(=O)C(CC#N)(OC)OC

conformer  shape                                                                                        relative energy (kcal/mol)
1          C1-O2-C3-O4 -2°; O2-C3-C5-C6 -143°; C3-C5-C6-C7 70°; C3-C5-O9-C10 -176°; C3-C5-O11-C12 -58°  0.00
2          C1-O2-C3-O4 -1°; O2-C3-C5-C6 -28°; C3-C5-C6-C7 -64°; C3-C5-O9-C10 58°; C3-C5-O11-C12 179°    0.40
3          C1-O2-C3-O4 0°; O2-C3-C5-C6 155°; C3-C5-C6-C7 165°; C3-C5-O9-C10 62°; C3-C5-O11-C12 180°     1.28
4          C1-O2-C3-O4 -2°; O2-C3-C5-C6 66°; C3-C5-C6-C7 167°; C3-C5-O9-C10 177°; C3-C5-O11-C12 67°     1.38
5          C1-O2-C3-O4 -1°; O2-C3-C5-C6 60°; C3-C5-C6-C7 -167°; C3-C5-O9-C10 179°; C3-C5-O11-C12 -57°   2.01

### COC(=O)C(CC(F)(F)F)(OC)OC

conformer  shape                                                                                      relative energy (kcal/mol)
1          C1-O2-C3-O4 2°; O2-C3-C5-C6 131°; C3-C5-C6-C7 -69°; C5-C6-C7-F8 -72°; C3-C5-O11-C12 -176°  0.00
2          C1-O2-C3-O4 2°; O2-C3-C5-C6 51°; C3-C5-C6-C7 63°; C5-C6-C7-F8 -52°; C3-C5-O11-C12 -56°     0.25
3          C1-O2-C3-O4 1°; O2-C3-C5-C6 54°; C3-C5-C6-C7 60°; C5-C6-C7-F8 -52°; C3-C5-O11-C12 -180°    1.11
4          C1-O2-C3-O4 -4°; O2-C3-C5-C6 -100°; C3-C5-C6-C7 54°; C5-C6-C7-F8 -65°; C3-C5-O11-C12 175°  2.24
5          C1-O2-C3-O4 -1°; O2-C3-C5-C6 66°; C3-C5-C6-C7 142°; C5-C6-C7-F8 172°; C3-C5-O11-C12 65°    3.79